Conformers of NC[C@@H]1C[C@@H](/N=C/[C@@H]2CCC[C@H]([N+](=O)[O-])C2)CC[C@@H]1OC(F)(F)F, computed (isolated molecules, atoms numbered as in the SMILES, hydrogens last, from a machine-learned potential, ±0.1 kcal/mol):

{"conformer": "1", "shape": "H25-N1-C2-C3 -85°; N1-C2-C3-C4 -176°; C4-C5-N6-C7 -115°; N6-C7-C8-C9 -112°; C11-C12-N13-O14 110°; C2 on C3 equatorial; N6 on C5 axial; O20 on C19 axial; C7 on C8 equatorial; N13 on C12 equatorial", "relative_energy_kcal_per_mol": 0.00}
{"conformer": "2", "shape": "H25-N1-C2-C3 79°; N1-C2-C3-C4 -171°; C4-C5-N6-C7 -124°; N6-C7-C8-C9 -123°; C11-C12-N13-O14 -75°; C2 on C3 equatorial; N6 on C5 axial; O20 on C19 axial; C7 on C8 equatorial; N13 on C12 equatorial", "relative_energy_kcal_per_mol": 0.17}
{"conformer": "3", "shape": "H25-N1-C2-C3 74°; N1-C2-C3-C4 -175°; C4-C5-N6-C7 -124°; N6-C7-C8-C9 119°; C11-C12-N13-O14 -63°; C2 on C3 equatorial; N6 on C5 axial; O20 on C19 axial; C7 on C8 equatorial; N13 on C12 equatorial", "relative_energy_kcal_per_mol": 0.23}
{"conformer": "4", "shape": "H25-N1-C2-C3 65°; N1-C2-C3-C4 -66°; C4-C5-N6-C7 -118°; N6-C7-C8-C9 -118°; C11-C12-N13-O14 119°; C2 on C3 equatorial; N6 on C5 axial; O20 on C19 axial; C7 on C8 equatorial; N13 on C12 equatorial", "relative_energy_kcal_per_mol": 2.05}
{"conformer": "5", "shape": "H25-N1-C2-C3 -54°; N1-C2-C3-C4 -66°; C4-C5-N6-C7 -112°; N6-C7-C8-C9 9°; C11-C12-N13-O14 114°; C2 on C3 equatorial; N6 on C5 axial; O20 on C19 axial; C7 on C8 equatorial; N13 on C12 equatorial", "relative_energy_kcal_per_mol": 4.76}